Tautomers, computed (gas phase, 298.15 K, from a machine-learned potential, ±0.02 eV)

| tautomer A | tautomer B | ΔH (A to B) (eV) | ΔG (A to B) (eV) |
| --- | --- | --- | --- |
| CN(C)CCc1cccc(O)c1 | CN(C)CC=C1C=CC=C(O)C1 | 1.154 | 1.140 |
| CN(C)CCc1cccc(O)c1 | CN(C)CCC1=CC(=O)CC=C1 | 0.719 | 0.701 |
| CN(C)CCc1cccc(O)c1 | CN(C)CC=C1CC=CC(=O)C1 | 0.916 | 0.910 |
| CN(C)CCc1cccc(O)c1 | CN(C)CCC1=CC(=O)C=CC1 | 0.627 | 0.633 |
| CC(=O)OC1CCN(C#N)C(=O)C1 | C=C(O)OC1CCN(C#N)C(=O)C1 | 1.172 | 1.198 |
| CC(=O)OC1CCN(C#N)C(=O)C1 | C=C(O)OC1C=C(O)N(C#N)CC1 | 1.922 | 1.943 |
| CC(=O)OC1CCN(C#N)C(=O)C1 | CC(=O)OC1C=C(O)N(C#N)CC1 | 0.757 | 0.753 |